Bonds broken and formed (computed, isolated molecules, 298.15 K, bond dissociation enthalpies in kJ/mol, ±2 kJ/mol):

NC1CC1CO + C -> CO + CC1CC1N
Broken: O-C in NC1CC1CO 388, C-H in C 438
Formed: O-C in CO 384, C-H in CC1CC1N 411
ΔH = 826 - 795 = 31 kJ/mol

CC(=O)OCSCS + ClCl -> CC(=O)OCSC(S)Cl + Cl
Broken: C-H in CC(=O)OCSCS 382, Cl-Cl in ClCl 242
Formed: C-Cl in CC(=O)OCSC(S)Cl 296, H-Cl in Cl 431
ΔH = 624 - 727 = -103 kJ/mol